**Conformers of CP(C)[C@@](O)(Nc1c(Cl)c(F)nn1C#N)c1cc(CN)ncn1, computed (isolated molecules, atoms numbered as in the SMILES, hydrogens last, ±0.4 kJ/mol)**

conformer  shape                                                                                                                                                       energy above the lowest (kJ/mol)
1          C1-P2-C4-O5 52°; P2-C4-O5-H30 -122°; P2-C4-N6-C7 -175°; C4-N6-C7-C8 83°; P2-C4-C16-C17 -57°; hydrogen bond O5-H···N23 1.89 Å                                0.0
2          C1-P2-C4-O5 56°; P2-C4-O5-H30 -119°; P2-C4-N6-C7 -163°; C4-N6-C7-C8 89°; P2-C4-C16-C17 -60°; hydrogen bond O5-H···N23 1.90 Å                                2.8
3          C1-P2-C4-O5 62°; P2-C4-O5-H30 53°; P2-C4-N6-C7 -25°; C4-N6-C7-C8 127°; P2-C4-C16-C17 88°; hydrogen bond O5-H···N15 2.15 Å; hydrogen bond N6-H···N23 2.02 Å  10.9
4          C1-P2-C4-O5 65°; P2-C4-O5-H30 -114°; P2-C4-N6-C7 -64°; C4-N6-C7-C8 99°; P2-C4-C16-C17 -80°; hydrogen bond O5-H···N23 1.95 Å                                 15.3
5          C1-P2-C4-O5 -44°; P2-C4-O5-H30 -123°; P2-C4-N6-C7 146°; C4-N6-C7-C8 -126°; P2-C4-C16-C17 -63°; hydrogen bond O5-H···N23 1.95 Å                              16.4